Reaction thermochemistry, computed (isolated molecules, 298.15 K, machine-learned potential, ±0.6 kcal/mol)

reaction: type; reaction enthalpy (kcal/mol); Gibbs energy of reaction (kcal/mol)
O=[N+]([O-])NC1CCCC1 + chlorine (ClCl) -> O=[N+]([O-])NC1CCCC1Cl + hydrogen chloride (Cl): chlorination of a saturated carbon; -32.3; -31.3
CC1(NOC#N)CS1 + water (O) -> CC1(NOC(N)=O)CS1: addition of water to the C≡N bond; -42.2; -30.6